Bond dissociation enthalpy by substituent (computed, isolated molecules, 298.15 K, from a machine-learned potential, ±0.03 eV):

{"substituent": "aminomethyl", "molecule": "NCc1ccc2ccc(Br)nc2c1", "product": "NCc1c[c]c2ccc(Br)nc2c1 + [H]", "bond_dissociation_enthalpy_ev": 4.893}
{"substituent": "hydroxymethyl", "molecule": "OCc1ccc2ccc(Br)nc2c1", "product": "OCc1c[c]c2ccc(Br)nc2c1 + [H]", "bond_dissociation_enthalpy_ev": 4.900}
{"substituent": "phenyl", "molecule": "Brc1ccc2ccc(-c3ccccc3)cc2n1", "product": "Brc1ccc2[c]cc(-c3ccccc3)cc2n1 + [H]", "bond_dissociation_enthalpy_ev": 4.901}
{"substituent": "acetyl", "molecule": "CC(=O)c1ccc2ccc(Br)nc2c1", "product": "CC(=O)c1c[c]c2ccc(Br)nc2c1 + [H]", "bond_dissociation_enthalpy_ev": 4.902}
{"substituent": "H", "molecule": "Brc1ccc2ccccc2n1", "product": "Brc1ccc2[c]cccc2n1 + [H]", "bond_dissociation_enthalpy_ev": 4.904}
{"substituent": "methoxy", "molecule": "COc1ccc2ccc(Br)nc2c1", "product": "COc1c[c]c2ccc(Br)nc2c1 + [H]", "bond_dissociation_enthalpy_ev": 4.909}
{"substituent": "bromo", "molecule": "Brc1ccc2ccc(Br)nc2c1", "product": "Brc1c[c]c2ccc(Br)nc2c1 + [H]", "bond_dissociation_enthalpy_ev": 4.911}
{"substituent": "trifluoromethyl", "molecule": "FC(F)(F)c1ccc2ccc(Br)nc2c1", "product": "FC(F)(F)c1c[c]c2ccc(Br)nc2c1 + [H]", "bond_dissociation_enthalpy_ev": 4.928}

{"substituent": "dimethylamino", "molecule": "CN(C)c1ccc2ccccc2n1", "product": "CN(C)c1ccc2ccc[c]c2n1 + [H]", "bond_dissociation_enthalpy_ev": 4.967}
{"substituent": "methylthio", "molecule": "CSc1ccc2ccccc2n1", "product": "CSc1ccc2ccc[c]c2n1 + [H]", "bond_dissociation_enthalpy_ev": 4.975}
{"substituent": "phenyl", "molecule": "c1ccc(-c2ccc3ccccc3n2)cc1", "product": "[c]1cccc2ccc(-c3ccccc3)nc12 + [H]", "bond_dissociation_enthalpy_ev": 4.980}
{"substituent": "hydroxymethyl", "molecule": "OCc1ccc2ccccc2n1", "product": "OCc1ccc2ccc[c]c2n1 + [H]", "bond_dissociation_enthalpy_ev": 4.982}
{"substituent": "vinyl", "molecule": "C=Cc1ccc2ccccc2n1", "product": "C=Cc1ccc2ccc[c]c2n1 + [H]", "bond_dissociation_enthalpy_ev": 4.982}
{"substituent": "formyl", "molecule": "O=Cc1ccc2ccccc2n1", "product": "O=Cc1ccc2ccc[c]c2n1 + [H]", "bond_dissociation_enthalpy_ev": 4.991}
{"substituent": "methoxycarbonyl", "molecule": "COC(=O)c1ccc2ccccc2n1", "product": "COC(=O)c1ccc2ccc[c]c2n1 + [H]", "bond_dissociation_enthalpy_ev": 4.992}
{"substituent": "cyano", "molecule": "N#Cc1ccc2ccccc2n1", "product": "N#Cc1ccc2ccc[c]c2n1 + [H]", "bond_dissociation_enthalpy_ev": 5.006}

{"substituent": "isopropyl", "molecule": "CC(C)c1ccc2ccc(C#N)nc2c1", "product": "CC(C)c1ccc2c[c]c(C#N)nc2c1 + [H]", "bond_dissociation_enthalpy_ev": 4.977}
{"substituent": "ethyl", "molecule": "CCc1ccc2ccc(C#N)nc2c1", "product": "CCc1ccc2c[c]c(C#N)nc2c1 + [H]", "bond_dissociation_enthalpy_ev": 4.977}
{"substituent": "phenyl", "molecule": "N#Cc1ccc2ccc(-c3ccccc3)cc2n1", "product": "N#Cc1[c]cc2ccc(-c3ccccc3)cc2n1 + [H]", "bond_dissociation_enthalpy_ev": 4.977}
{"substituent": "hydroxymethyl", "molecule": "N#Cc1ccc2ccc(CO)cc2n1", "product": "N#Cc1[c]cc2ccc(CO)cc2n1 + [H]", "bond_dissociation_enthalpy_ev": 4.979}
{"substituent": "acetyl", "molecule": "CC(=O)c1ccc2ccc(C#N)nc2c1", "product": "CC(=O)c1ccc2c[c]c(C#N)nc2c1 + [H]", "bond_dissociation_enthalpy_ev": 4.981}
{"substituent": "carboxy", "molecule": "N#Cc1ccc2ccc(C(=O)O)cc2n1", "product": "N#Cc1[c]cc2ccc(C(=O)O)cc2n1 + [H]", "bond_dissociation_enthalpy_ev": 4.981}
{"substituent": "hydroxy", "molecule": "N#Cc1ccc2ccc(O)cc2n1", "product": "N#Cc1[c]cc2ccc(O)cc2n1 + [H]", "bond_dissociation_enthalpy_ev": 4.988}
{"substituent": "fluoro", "molecule": "N#Cc1ccc2ccc(F)cc2n1", "product": "N#Cc1[c]cc2ccc(F)cc2n1 + [H]", "bond_dissociation_enthalpy_ev": 4.989}